Calculated interaction energies of C=CC1C=C1 and ammonia, N, C···N (gas phase, molecules kept rigid in the shapes that they have in contact, zero with the same shapes far apart, ±0.4 kJ/mol)

distance (Å)  energy (kJ/mol)
2.91          -7
3.11          -12
3.31          -13
3.51          -13
3.71          -11
4.01          -9
4.31          -7
4.81          -4
5.31          -3
6.31          -1
7.31          0
9.31          0